Geometry and vibrations, calculated (gas phase, Å, at the energy minimum)

**CCCS(=O)(=O)NCC(C)C, C7H17NO2S**

Frequencies (harmonic, cm-1): 33, 40, 67, 89, 98, 147, 214, 227, 239, 252, 281, 295, 317, 331, 361, 407, 411, 469, 508, 579, 601, 748, 766, 833, 851, 875, 924, 932, 943, 966, 984, 1064, 1084, 1111, 1125, 1160, 1174, 1180, 1206, 1252, 1277, 1287, 1329, 1337, 1375, 1381, 1391, 1402, 1410, 1420, 1424, 1455, 1463, 1484, 1495, 1504, 1505, 1509, 1512, 1518, 1522, 3024, 3028, 3034, 3040, 3050, 3060, 3061, 3092, 3097, 3103, 3112, 3115, 3116, 3119, 3125, 3127, 3589
Zero-point energy: 154.4 kcal/mol
Entropy at 298.15 K (vibrations below 60 cm^-1 counted as 60): 486.8 J/(mol K)
Rotational constants (GHz): 1.529, 0.536, 0.457

28
C7H17NO2S
C 0.973 -3.951 0.999
C 0.464 -2.526 0.824
C 1.315 -1.542 1.609
S 0.748 0.131 1.493
O -0.631 0.141 1.874
O 1.710 0.955 2.158
N 0.853 0.471 -0.105
C -0.360 0.619 -0.910
C -1.042 1.980 -0.804
C -0.121 3.103 -1.259
C -2.319 1.957 -1.634
H 2.008 -4.040 0.669
H 0.928 -4.255 2.044
H 0.375 -4.651 0.419
H 0.484 -2.251 -0.232
H -0.569 -2.451 1.162
H 2.352 -1.538 1.274
H 1.297 -1.760 2.679
H 1.572 1.161 -0.263
H -0.083 0.427 -1.950
H -1.051 -0.163 -0.603
H -1.303 2.133 0.245
H 0.191 2.950 -2.295
H -0.631 4.064 -1.205
H 0.772 3.179 -0.638
H -2.091 1.775 -2.686
H -2.997 1.174 -1.295
H -2.843 2.909 -1.567

**CC(=O)NCOCOCCN, C6H14N2O3**

Frequencies (harmonic, cm-1): 14, 21, 33, 50, 71, 89, 130, 185, 228, 255, 312, 320, 393, 414, 464, 505, 567, 608, 632, 666, 840, 880, 882, 925, 951, 992, 1010, 1055, 1061, 1111, 1119, 1138, 1153, 1174, 1190, 1236, 1266, 1279, 1330, 1347, 1357, 1401, 1404, 1421, 1448, 1454, 1477, 1496, 1501, 1507, 1512, 1520, 1554, 1655, 1764, 2995, 3014, 3044, 3054, 3072, 3080, 3087, 3117, 3128, 3149, 3170, 3510, 3596, 3648
Zero-point energy: 135.9 kcal/mol
Entropy at 298.15 K (vibrations below 60 cm^-1 counted as 60): 485.2 J/(mol K)
Rotational constants (GHz): 2.482, 0.441, 0.404

25
C6H14N2O3
C -2.220 3.424 -1.475
C -1.124 2.445 -1.130
O -0.354 2.622 -0.206
N -1.077 1.335 -1.928
C -0.167 0.247 -1.701
O -0.766 -0.841 -1.029
C -0.773 -0.690 0.373
O 0.495 -0.833 0.929
C 1.008 -2.155 0.824
C 2.294 -2.201 1.608
N 2.017 -1.953 3.019
H -1.945 4.403 -1.097
H -2.401 3.477 -2.547
H -3.141 3.109 -0.985
H -1.798 1.215 -2.616
H 0.165 -0.144 -2.659
H 0.678 0.636 -1.136
H -1.113 0.305 0.658
H -1.450 -1.463 0.739
H 1.183 -2.410 -0.223
H 0.285 -2.860 1.247
H 2.994 -1.485 1.163
H 2.724 -3.198 1.504
H 2.875 -1.953 3.551
H 1.611 -1.031 3.115